Computed electron affinities of radicals (isolated molecules, 298.15 K, ±0.4 kcal/mol)

radical           anion              electron affinity (kcal/mol)
CC([O])=Cc1cccs1  CC([O-])=Cc1cccs1  45.1
CC=C([O])CCCO     CC=C([O-])CCCO     47.9
CC=C([O])CN       CC=C([O-])CN       41.7
CCC([O])=CBr      CCC([O-])=CBr      49.8
CCC=C(C)[O]       CCC=C(C)[O-]       38.6
CCC=C([O])CN      CCC=C([O-])CN      43.2